## Acidities of COC(=O)COCBr, calculated (isolated molecules, 298.15 K, ±1.9 kJ/mol)

ion formed: atom, deprotonation enthalpy (kJ/mol)
COC(=O)[CH-]OCBr: C, 1510.6